**Vibrations (computed, isolated molecules, harmonic)**

CCO[C@@H]1CCN[C@H](CCc2cnc(C(=O)[N+](=O)[O-])cn2)C1, C14H20N4O4

Harmonic vibrations (cm^-1): 14, 18, 30, 48, 51, 69, 73, 91, 104, 122, 145, 150, 215, 227, 239, 255, 262, 286, 316, 320, 345, 353, 376, 381, 422, 439, 454, 460, 504, 543, 569, 622, 649, 667, 704, 746, 791, 806, 815, 817, 828, 852, 861, 886, 898, 915, 944, 957, 968, 969, 991, 993, 1017, 1048, 1053, 1079, 1093, 1124, 1131, 1143, 1151, 1163, 1181, 1192, 1209, 1230, 1246, 1270, 1274, 1280, 1291, 1307, 1311, 1326, 1347, 1352, 1370, 1373, 1384, 1392, 1398, 1402, 1411, 1412, 1415, 1432, 1472, 1481, 1489, 1491, 1496, 1500, 1506, 1509, 1512, 1533, 1582, 1617, 1619, 1833, 2999, 3002, 3017, 3024, 3025, 3028, 3035, 3041, 3049, 3052, 3077, 3082, 3086, 3095, 3114, 3129, 3136, 3173, 3198, 3474
Zero-point energy: 908 kJ/mol
Entropy at 298.15 K (vibrations below 60 cm^-1 counted as 60): 636.9 J/(mol K)
Rotational constants (GHz): 0.556, 0.123, 0.111

CN(C)[C@@H]1O[C@H]1c1ccc(C(F)(F)F)cc1, C11H12F3NO

Harmonic vibrations (cm^-1): 6, 39, 45, 60, 108, 133, 172, 198, 233, 237, 260, 271, 318, 394, 400, 412, 430, 462, 475, 525, 585, 593, 615, 641, 665, 752, 766, 773, 844, 856, 861, 885, 946, 979, 997, 1036, 1071, 1079, 1090, 1117, 1122, 1129, 1150, 1177, 1188, 1200, 1205, 1231, 1250, 1274, 1325, 1338, 1352, 1358, 1387, 1439, 1444, 1467, 1495, 1502, 1511, 1516, 1534, 1562, 1631, 1671, 2991, 3000, 3089, 3100, 3130, 3135, 3141, 3148, 3180, 3198, 3211, 3213
Zero-point energy: 570 kJ/mol
Entropy at 298.15 K (vibrations below 60 cm^-1 counted as 60): 513.1 J/(mol K)
Rotational constants (GHz): 1.757, 0.189, 0.183

ClCC1=C[C@@H](c2cccs2)C1, C9H9ClS

Harmonic vibrations (cm^-1): 39, 39, 57, 122, 147, 232, 285, 354, 387, 456, 530, 595, 604, 640, 691, 708, 751, 760, 838, 841, 868, 892, 913, 917, 953, 987, 1010, 1060, 1093, 1102, 1153, 1183, 1208, 1225, 1227, 1249, 1290, 1321, 1332, 1402, 1477, 1484, 1485, 1580, 1681, 3060, 3067, 3087, 3119, 3152, 3198, 3206, 3223, 3254
Zero-point energy: 404 kJ/mol
Entropy at 298.15 K (vibrations below 60 cm^-1 counted as 60): 431.1 J/(mol K)
Rotational constants (GHz): 2.972, 0.347, 0.328